# Computed isomers (gas phase, 298.15 K, from a machine-learned potential, ±0.012 eV)

## C10H19NS

isomer: relative enthalpy (eV)
- CC(C)(C)[C@@H]1N[C@H]2CCSC[C@H]21: 0.000
- CC(C)(C)[C@@H]1N[C@@H]2CCSC[C@H]12: 0.114
- CC(C)(C)[C@@H]1N[C@@H]2CCSC[C@@H]12: 0.138
- CC(C)(C)[C@@H]1N[C@H]2CCSC[C@@H]21: 0.334

## C16H15ClO

- COc1ccc([C@@H]2C[C@@H]2c2ccc(Cl)cc2)cc1: 0.000
- COc1ccc([C@@H]2C[C@H]2c2ccc(Cl)cc2)cc1: 0.001

## C14H15N5O3

- CC(=O)[C@@]1(COc2nc[nH]c2C=O)Cc2nnccc2[C@@H]1N: 0.000
- CC(=O)[C@@]1(COc2nc[nH]c2C=O)Cc2nnccc2[C@H]1N: 0.046